Effects of one substituent, computed (isolated molecules, 298.15 K, machine-learned potential, ±0.5 kcal/mol):

**Bond dissociation enthalpy**

substituent: molecule | product | bond dissociation enthalpy (kcal/mol)
- formyl: NCNC(=O)NCC=O | NCN[C]=O + [NH]CC=O | 93.6
- ethyl: CCCNC(=O)NCN | CCC[NH] + NCN[C]=O | 93.9
- acetyl: CC(=O)CNC(=O)NCN | CC(=O)C[NH] + NCN[C]=O | 94.1
- mercapto: NCNC(=O)NCS | NCN[C]=O + [NH]CS | 94.3
- methoxycarbonyl: COC(=O)CNC(=O)NCN | COC(=O)C[NH] + NCN[C]=O | 94.8
- amino: NCNC(=O)NCN | [NH]CN + NCN[C]=O | 94.9
- cyano: N#CCNC(=O)NCN | N#CC[NH] + NCN[C]=O | 95.1
- bromo: NCNC(=O)NCBr | NCN[C]=O + [NH]CBr | 95.3
- trifluoromethyl: NCNC(=O)NCC(F)(F)F | NCN[C]=O + [NH]CC(F)(F)F | 95.6
- methoxy: COCNC(=O)NCN | COC[NH] + NCN[C]=O | 96.1
- hydroxy: NCNC(=O)NCO | NCN[C]=O + [NH]CO | 96.3
- methylsulfonyl: CS(=O)(=O)CNC(=O)NCN | CS(=O)(=O)C[NH] + NCN[C]=O | 96.8

**Proton affinity**

substituent: molecule | product | proton affinity (kcal/mol)
- chloro: Cc1ccc(C(=C=O)CCl)cc1 | Cc1ccc(C(=C=[OH+])CCl)cc1 | 167.3
- H: CC(=C=O)c1ccc(C)cc1 | CC(=C=[OH+])c1ccc(C)cc1 | 172.3
- 4-pyridyl: Cc1ccc(C(=C=O)Cc2ccncc2)cc1 | Cc1ccc(C(=C=[OH+])Cc2ccncc2)cc1 | 172.7
- propynyl: CC#CCC(=C=O)c1ccc(C)cc1 | CC#CCC(=C=[OH+])c1ccc(C)cc1 | 175.4
- fluoromethyl: Cc1ccc(C(=C=O)CCF)cc1 | Cc1ccc(C(=C=[OH+])CCF)cc1 | 175.8
- cyclopropyl: Cc1ccc(C(=C=O)CC2CC2)cc1 | Cc1ccc(C(=C=[OH+])CC2CC2)cc1 | 176.4

- H: CC#CCOC(=O)OC | CC#CCOC(=O)[OH+]C | 178.6
- formyl: CC#CCOC(=O)OCC=O | CC#CCOC(=O)[OH+]CC=O | 181.8
- methyl: CC#CCOC(=O)OCC | CC#CCOC(=O)[OH+]CC | 182.6
- ethyl: CC#CCOC(=O)OCCC | CC#CCOC(=O)[OH+]CCC | 184.0
- propargyl: C#CCCOC(=O)OCC#CC | C#CCC[OH+]C(=O)OCC#CC | 185.4
- phenyl: CC#CCOC(=O)OCc1ccccc1 | CC#CCOC(=O)[OH+]Cc1ccccc1 | 186.5